## Calculated bond dissociation enthalpies (isolated molecules, 298.15 K, from a machine-learned potential, ±0.019 eV)

### COC(C)=NCC1CC1

bond	radicals formed	bond dissociation enthalpy (eV)
C-O	[CH3] + CC([O])=NCC1CC1	3.112
C-O	C[O] + C[C]=NCC1CC1	4.162
C-C	CO[C]=NCC1CC1 + [CH3]	4.110
C-N	COC(C)=[N] + [CH2]C1CC1	3.357
C-C	[CH2]N=C(C)OC + [CH]1CC1	3.810
C-H	[CH2]OC(C)=NCC1CC1 + [H]	4.314
C-H	[CH2]C(=NCC1CC1)OC + [H]	4.142
C-H	COC(C)=N[CH]C1CC1 + [H]	3.685
C-H	COC(C)=NC[C]1CC1 + [H]	4.646
C-H	COC(C)=NCC1[CH]C1 + [H]	4.723

### NCOCF

bond	radicals formed	bond dissociation enthalpy (eV)
C-N	[NH2] + [CH2]OCF	3.910
C-O	[CH2]N + [O]CF	3.582
C-O	NC[O] + [CH2]F	4.074
C-F	[CH2]OCN + [F]	5.023
N-H	[NH]COCF + [H]	4.451
C-H	N[CH]OCF + [H]	4.202
C-H	NCO[CH]F + [H]	4.279